# Geometry and vibrations of C=CC(C=C)OC(=O)CC(C)(C)C, C11H18O2 (computed, gas phase, Å, at the energy minimum)

31
C11H18O2
C 3.0340 -1.4298 0.8156
H 1.2326 -2.0117 1.7391
H -0.5299 -0.4669 -3.6606
H -0.9504 2.2125 -1.1465
C -0.3068 0.2973 -2.9148
H 3.3246 -2.4296 0.5271
C 1.9020 -1.2005 1.4764
H -0.8013 0.7844 3.3867
C 0.0753 0.5422 3.9684
H 2.2305 0.8940 1.6165
C 0.3807 1.0504 0.0023
H -2.8308 1.3517 -2.5964
H 3.6903 -0.6156 0.5394
H -1.7249 -1.3527 -0.2275
H -2.9389 -0.3703 -2.9684
C -0.9538 1.2351 -0.6637
C -1.2489 0.1511 -1.7227
H -1.7337 1.2178 0.0967
H -1.3933 -2.0000 -1.8386
C -2.6889 0.3499 -2.1886
H 0.7343 0.1954 -2.6141
H 2.0992 -0.0107 3.9808
H -0.0651 -1.4389 -0.8235
O 1.4466 1.3246 -0.4882
C 1.4678 0.1704 1.9061
O 0.2413 0.5077 1.2319
C 1.2292 0.2335 3.3828
H -0.4262 1.2749 -3.3841
C -1.0980 -1.2409 -1.1133
H -0.0076 0.5602 5.0449
H -3.3899 0.2146 -1.3637

Frequencies (harmonic, cm-1): 25, 46, 57, 67, 90, 108, 171, 179, 232, 248, 275, 285, 302, 308, 336, 358, 380, 395, 417, 440, 446, 586, 621, 670, 702, 738, 810, 904, 917, 934, 948, 950, 955, 958, 959, 968, 1005, 1014, 1020, 1042, 1060, 1072, 1135, 1154, 1173, 1235, 1269, 1282, 1307, 1316, 1321, 1325, 1353, 1377, 1404, 1409, 1434, 1452, 1462, 1480, 1486, 1492, 1493, 1512, 1516, 1523, 1691, 1697, 1788, 3024, 3026, 3032, 3059, 3076, 3100, 3102, 3103, 3105, 3108, 3118, 3128, 3147, 3158, 3164, 3170, 3243, 3256
Zero-point energy: 707 kJ/mol
Entropy at 298.15 K (vibrations below 60 cm^-1 counted as 60): 514.1 J/(mol K)
Rotational constants (GHz): 1.263, 0.472, 0.419